**Conformers, calculated (gas phase, atoms numbered as in the SMILES, hydrogens last, ±0.4 kJ/mol)**

C=C(C)C(=O)C(=O)NC(C)=O:

{"conformer": "1", "shape": "C1-C2-C4-O5 -168°; C2-C4-C6-O7 15°; C4-C6-N8-C9 -179°; C6-N8-C9-C10 -1°", "energy_above_the_lowest_kj_per_mol": 0.00}
{"conformer": "2", "shape": "C1-C2-C4-O5 22°; C2-C4-C6-O7 9°; C4-C6-N8-C9 -178°; C6-N8-C9-C10 -3°", "energy_above_the_lowest_kj_per_mol": 7.95}
{"conformer": "3", "shape": "C1-C2-C4-O5 -168°; C2-C4-C6-O7 -80°; C4-C6-N8-C9 -15°; C6-N8-C9-C10 175°", "energy_above_the_lowest_kj_per_mol": 13.22}
{"conformer": "4", "shape": "C1-C2-C4-O5 172°; C2-C4-C6-O7 -9°; C4-C6-N8-C9 179°; C6-N8-C9-C10 -178°; hydrogen bond N8-H···O5 2.06 Å", "energy_above_the_lowest_kj_per_mol": 16.90}

NC(=O)CC(=O)OC(=O)COC(F)(F)F:

{"conformer": "1", "shape": "H16-N1-C2-O3 170°; N1-C2-C4-C5 31°; C2-C4-C5-O6 -28°; C4-C5-O7-C8 165°; C5-O7-C8-O9 130°; hydrogen bond N1-H···O6 2.03 Å", "energy_above_the_lowest_kj_per_mol": 0.00}
{"conformer": "2", "shape": "H16-N1-C2-O3 2°; N1-C2-C4-C5 -141°; C2-C4-C5-O6 122°; C4-C5-O7-C8 -29°; C5-O7-C8-O9 -28°", "energy_above_the_lowest_kj_per_mol": 0.12}
{"conformer": "3", "shape": "H16-N1-C2-O3 170°; N1-C2-C4-C5 174°; C2-C4-C5-O6 133°; C4-C5-O7-C8 -18°; C5-O7-C8-O9 -30°", "energy_above_the_lowest_kj_per_mol": 0.57}
{"conformer": "4", "shape": "H16-N1-C2-O3 -2°; N1-C2-C4-C5 -14°; C2-C4-C5-O6 15°; C4-C5-O7-C8 168°; C5-O7-C8-O9 131°; hydrogen bond N1-H···O6 2.00 Å", "energy_above_the_lowest_kj_per_mol": 1.38}
{"conformer": "5", "shape": "H16-N1-C2-O3 171°; N1-C2-C4-C5 176°; C2-C4-C5-O6 132°; C4-C5-O7-C8 -18°; C5-O7-C8-O9 -31°", "energy_above_the_lowest_kj_per_mol": 2.08}

O=C(Nc1nc(F)co1)N[C@@H]1CCCC[C@@H]2OCN[C@@H]21:

{"conformer": "1", "shape": "O1-C2-N3-C4 -174°; C2-N3-C4-N5 -4°; O1-C2-N10-C11 12°; C2-N10-C11-C12 -150°; hydrogen bond N10-H···N5 1.97 Å", "energy_above_the_lowest_kj_per_mol": 0.00}
{"conformer": "2", "shape": "O1-C2-N3-C4 179°; C2-N3-C4-N5 -177°; O1-C2-N10-C11 11°; C2-N10-C11-C12 -153°", "energy_above_the_lowest_kj_per_mol": 8.46}
{"conformer": "3", "shape": "O1-C2-N3-C4 175°; C2-N3-C4-N5 3°; O1-C2-N10-C11 -10°; C2-N10-C11-C12 58°; hydrogen bond N10-H···N5 1.97 Å; hydrogen bond N19-H···O1 2.29 Å", "energy_above_the_lowest_kj_per_mol": 15.05}
{"conformer": "4", "shape": "O1-C2-N3-C4 180°; C2-N3-C4-N5 0°; O1-C2-N10-C11 5°; C2-N10-C11-C12 58°; hydrogen bond N10-H···N5 1.98 Å; hydrogen bond N19-H···O1 2.13 Å", "energy_above_the_lowest_kj_per_mol": 18.34}
{"conformer": "5", "shape": "O1-C2-N3-C4 -5°; C2-N3-C4-N5 -141°; O1-C2-N10-C11 -5°; C2-N10-C11-C12 -70°", "energy_above_the_lowest_kj_per_mol": 22.84}

O=C(Nc1nc(F)co1)N[C@@H]1CCCC[C@@H]2OCN[C@H]21:

{"conformer": "1", "shape": "O1-C2-N3-C4 -178°; C2-N3-C4-N5 -1°; O1-C2-N10-C11 4°; C2-N10-C11-C12 -147°; hydrogen bond N10-H···N5 1.99 Å", "energy_above_the_lowest_kj_per_mol": 0.00}
{"conformer": "2", "shape": "O1-C2-N3-C4 175°; C2-N3-C4-N5 3°; O1-C2-N10-C11 -9°; C2-N10-C11-C12 63°; hydrogen bond N10-H···N5 1.98 Å", "energy_above_the_lowest_kj_per_mol": 9.67}
{"conformer": "3", "shape": "O1-C2-N3-C4 -168°; C2-N3-C4-N5 -11°; O1-C2-N10-C11 20°; C2-N10-C11-C12 -151°; hydrogen bond N10-H···N5 1.99 Å", "energy_above_the_lowest_kj_per_mol": 15.00}
{"conformer": "4", "shape": "O1-C2-N3-C4 174°; C2-N3-C4-N5 5°; O1-C2-N10-C11 -9°; C2-N10-C11-C12 66°; hydrogen bond N10-H···N5 1.97 Å", "energy_above_the_lowest_kj_per_mol": 15.43}
{"conformer": "5", "shape": "O1-C2-N3-C4 -175°; C2-N3-C4-N5 -3°; O1-C2-N10-C11 9°; C2-N10-C11-C12 -140°; hydrogen bond N10-H···N5 1.97 Å", "energy_above_the_lowest_kj_per_mol": 23.30}

O=C(Nc1nc(F)co1)N[C@@H]1CCCC[C@H]2OCN[C@@H]12:

{"conformer": "1", "shape": "O1-C2-N3-C4 -175°; C2-N3-C4-N5 -4°; O1-C2-N10-C11 6°; C2-N10-C11-C12 -145°; hydrogen bond N10-H···N5 1.99 Å", "energy_above_the_lowest_kj_per_mol": 0.00}
{"conformer": "2", "shape": "O1-C2-N3-C4 175°; C2-N3-C4-N5 4°; O1-C2-N10-C11 -9°; C2-N10-C11-C12 61°; hydrogen bond N10-H···N5 1.98 Å", "energy_above_the_lowest_kj_per_mol": 9.41}
{"conformer": "3", "shape": "O1-C2-N3-C4 -177°; C2-N3-C4-N5 1°; O1-C2-N10-C11 9°; C2-N10-C11-C12 -70°; hydrogen bond N10-H···N5 2.04 Å", "energy_above_the_lowest_kj_per_mol": 12.90}

O=C(Nc1nc(F)co1)N[C@@H]1CCCC[C@H]2OCN[C@H]12:

{"conformer": "1", "shape": "O1-C2-N3-C4 180°; C2-N3-C4-N5 -3°; O1-C2-N10-C11 -3°; C2-N10-C11-C12 -116°; hydrogen bond N10-H···N5 1.97 Å", "energy_above_the_lowest_kj_per_mol": 0.00}
{"conformer": "2", "shape": "O1-C2-N3-C4 175°; C2-N3-C4-N5 2°; O1-C2-N10-C11 -7°; C2-N10-C11-C12 -83°; hydrogen bond N10-H···N5 1.96 Å", "energy_above_the_lowest_kj_per_mol": 1.42}
{"conformer": "3", "shape": "O1-C2-N3-C4 174°; C2-N3-C4-N5 4°; O1-C2-N10-C11 -9°; C2-N10-C11-C12 64°; hydrogen bond N10-H···N5 1.97 Å", "energy_above_the_lowest_kj_per_mol": 8.34}
{"conformer": "4", "shape": "O1-C2-N3-C4 -180°; C2-N3-C4-N5 2°; O1-C2-N10-C11 7°; C2-N10-C11-C12 -74°; hydrogen bond N10-H···N5 2.01 Å", "energy_above_the_lowest_kj_per_mol": 14.79}
{"conformer": "5", "shape": "O1-C2-N3-C4 -1°; C2-N3-C4-N5 143°; O1-C2-N10-C11 150°; C2-N10-C11-C12 -134°; hydrogen bond N3-H···N19 2.07 Å", "energy_above_the_lowest_kj_per_mol": 20.48}